# Isomers, computed (isolated molecules, 298.15 K)

## C7H12BClFNO3 (±0.2 kcal/mol)

isomer,relative enthalpy (kcal/mol)
OB(O)N1C[C@H](Cl)[C@@H](F)[C@H]2OCC[C@H]21,0.0
OB(O)N1C[C@H](Cl)[C@H](F)[C@@H]2OCC[C@H]21,3.5
OB(O)N1C[C@H](Cl)[C@H](F)[C@H]2OCC[C@@H]21,4.4
OB(O)N1C[C@H](Cl)[C@H](F)[C@@H]2OCC[C@@H]21,4.5

## C6H9N5O2 (±0.2 kcal/mol)

isomer,relative enthalpy (kcal/mol)
COc1cc(NN)nc(/C=N\O)n1,0.0
COc1cc(NN)nc(/C=N/O)n1,1.2

## C11H15N5S (±0.7 kcal/mol)

isomer,relative enthalpy (kcal/mol)
CN(c1ncns1)c1ncncc1C(C)(C)C,0.0
CC(C)[C@]1(C)CN[C@H](S)c2nnc(C#N)nc21,28.0
C[C@H](NC[C@@H]1CCc2sccc21)c1nn[nH]n1,30.1